# Enthalpies of homolysis (calculated, isolated molecules, 298.15 K, ±0.5 kcal/mol)

## ON1CCOC(S)C1

bond: radicals formed; enthalpy of homolysis (kcal/mol)
- N-O: [OH] + SC1C[N]CCO1; 63.2
- C-S: ON1C[CH]OCC1 + [SH]; 73.1
- O-H: [O]N1CCOC(S)C1 + [H]; 76.3
- C-H: ON1[CH]COC(S)C1 + [H]; 96.6
- C-H: ON1C[CH]OC(S)C1 + [H]; 97.5
- C-H: ON1CCO[C](S)C1 + [H]; 94.6
- S-H: ON1CCOC([S])C1 + [H]; 87.6
- C-H: ON1[CH]C(S)OCC1 + [H]; 95.0

## ON1CCOCC1

- N-O: [OH] + C1COCC[N]1; 62.9
- O-H: [O]N1CCOCC1 + [H]; 75.6
- C-H: ON1[CH]COCC1 + [H]; 96.4
- C-H: ON1C[CH]OCC1 + [H]; 97.0

## SC1CN(Cc2ccccc2)CCO1

- C-S: [SH] + [CH]1CN(Cc2ccccc2)CCO1; 74.2
- C-N: SC1C[N]CCO1 + [CH2]c1ccccc1; 70.7
- C-C: [CH2]N1CCOC(S)C1 + [c]1ccccc1; 96.3
- S-H: [S]C1CN(Cc2ccccc2)CCO1 + [H]; 87.8
- C-H: S[C]1CN(Cc2ccccc2)CCO1 + [H]; 94.6
- C-H: SC1[CH]N(Cc2ccccc2)CCO1 + [H]; 92.3
- C-H: SC1CN([CH]c2ccccc2)CCO1 + [H]; 85.0
- C-H: SC1CN(Cc2[c]cccc2)CCO1 + [H]; 112.7
- C-H: SC1CN(Cc2c[c]ccc2)CCO1 + [H]; 112.7
- C-H: SC1CN(Cc2cc[c]cc2)CCO1 + [H]; 112.9
- C-H: SC1CN(Cc2ccccc2)[CH]CO1 + [H]; 93.6
- C-H: SC1CN(Cc2ccccc2)C[CH]O1 + [H]; 98.6